**Calculated heats of reaction (gas phase, 298.15 K, from a machine-learned potential, ±2 kJ/mol)**

reaction: type, ΔH (kJ/mol)
ON=Cc1c[nH]nn1 + hydrogen ([H][H]) = ONCc1c[nH]nn1: hydrogenation of the C=N bond, -49
ON=Cc1c[nH]nn1 + methane (C) = C=NO + Cc1c[nH]nn1: exchange of groups with methane, 35
COC(C)C(=O)O + methylamine (CN) = CNC(=O)C(C)OC + water (O): condensation of the acid with methylamine, -41
COC(C)C(=O)O + chlorine (ClCl) = COC(C)(Cl)C(=O)O + hydrogen chloride (Cl): chlorination of a saturated carbon, -126
CC(=O)NC1COCO1 + methane (C) = ethane (CC) + O=CNC1COCO1: exchange of groups with methane, 38
CC(=O)NC1COCO1 + chlorine (ClCl) = O=C(CCl)NC1COCO1 + hydrogen chloride (Cl): chlorination of a saturated carbon, -111
CC(C)(N)CC=O + hydrogen peroxide (OO) = CC(C)(N)CC(=O)O + water (O): oxidation of the C(=O)-H group with hydrogen peroxide, -377
CC(C)(N)CC=O + hydrogen cyanide (C#N) = CC(C)(N)CC(O)C#N: addition of hydrogen cyanide to the carbonyl group, -66
C=Cc1ccc(C)[nH]1 + hydrogen chloride (Cl) = Cc1ccc(C(C)Cl)[nH]1: addition of hydrogen chloride to the C=C bond, -57
C=Cc1ccc(C)[nH]1 + hydrogen chloride (Cl) = Cc1ccc(CCCl)[nH]1: addition of hydrogen chloride to the C=C bond, -49
CC(C)(C)C=CCCO + hydrogen bromide (Br) = CC(C)(C)C(Br)CCCO: addition of hydrogen bromide to the C=C bond, -65
CC(C)(C)C=CCCO + 1,3-butadiene (C=CC=C) = CC(C)(C)C1CC=CCC1CCO: Diels-Alder reaction with 1,3-butadiene, -134
CC1CCC(N)(CN)C1 + chlorine (ClCl) = CC1CCC(N)(CN)C1Cl + hydrogen chloride (Cl): chlorination of a saturated carbon, -137
CC1CCC(N)(CN)C1 + chlorine (ClCl) = CC1(Cl)CCC(N)(CN)C1 + hydrogen chloride (Cl): chlorination of a saturated carbon, -143
FC(F)C1CCCOC1 + chlorine (ClCl) = FC(F)C1COCCC1Cl + hydrogen chloride (Cl): chlorination of a saturated carbon, -129
FC(F)C1CCCOC1 + methane (C) = CC1CCCOC1 + FCF: exchange of groups with methane, 34